**Bond lengths and angles, calculated (gas phase, atoms numbered as in the SMILES, hydrogens last)**

**CC(=O)CC(=O)c1cccc(C#N)c1**

bond: length (Å)
C1-C2: 1.501
C2=O3: 1.210
C2-C4: 1.526
C4-C5: 1.520
C5=O6: 1.213
C5-C7: 1.493
C7:C8: 1.395
C8:C9: 1.392
C9:C10: 1.386
C10:C11: 1.399
C11-C12: 1.435
C12#N13: 1.158
C11:C14: 1.390
C14:C7: 1.394

angle: value (degrees)
C1-C2-O3: 123.2
C1-C2-C4: 116.0
O3-C2-C4: 120.9
C2-C4-C5: 109.6
C4-C5-O6: 120.3
C4-C5-C7: 118.7
O6-C5-C7: 121.0
C5-C7-C8: 122.3
C5-C7-C14: 117.7
C8-C7-C14: 120.0
C7-C8-C9: 120.0
C8-C9-C10: 120.3
C9-C10-C11: 119.6
C10-C11-C12: 119.7

**CC(=O)CC(=O)c1cccc(C(C)=O)c1**

bond: length (Å)
C1-C2: 1.502
C2=O3: 1.211
C2-C4: 1.525
C4-C5: 1.523
C5=O6: 1.214
C5-C7: 1.489
C7:C8: 1.396
C8:C9: 1.388
C9:C10: 1.389
C10:C11: 1.395
C11-C12: 1.498
C12-C13: 1.506
C12=O14: 1.214
C11:C15: 1.393
C15:C7: 1.395

angle: value (degrees)
C1-C2-O3: 122.9
C1-C2-C4: 116.0
O3-C2-C4: 121.1
C2-C4-C5: 110.4
C4-C5-O6: 120.0
C4-C5-C7: 118.6
O6-C5-C7: 121.4
C5-C7-C8: 118.4
C5-C7-C15: 121.9
C8-C7-C15: 119.7
C7-C8-C9: 120.1
C8-C9-C10: 120.0
C9-C10-C11: 120.3
C10-C11-C12: 118.8

**CC(=O)CC(=O)c1cccc(C(F)(F)F)c1**

bond: length (Å)
C1-C2: 1.502
C2=O3: 1.210
C2-C4: 1.526
C4-C5: 1.521
C5=O6: 1.214
C5-C7: 1.492
C7:C8: 1.394
C8:C9: 1.392
C9:C10: 1.386
C10:C11: 1.395
C11-C12: 1.501
C12-F13: 1.334
C12-F14: 1.339
C12-F15: 1.341
C11:C16: 1.384
C16:C7: 1.397

angle: value (degrees)
C1-C2-O3: 123.1
C1-C2-C4: 116.0
O3-C2-C4: 120.9
C2-C4-C5: 109.9
C4-C5-O6: 120.2
C4-C5-C7: 118.8
O6-C5-C7: 121.1
C5-C7-C8: 122.3
C5-C7-C16: 117.8
C8-C7-C16: 119.9
C7-C8-C9: 120.0
C8-C9-C10: 120.2
C9-C10-C11: 119.7
C10-C11-C12: 119.0

**CC(=O)CC(=O)c1cccc(C2CC2)c1**

bond: length (Å)
C1-C2: 1.502
C2=O3: 1.211
C2-C4: 1.524
C4-C5: 1.525
C5=O6: 1.215
C5-C7: 1.487
C7:C8: 1.395
C8:C9: 1.387
C9:C10: 1.391
C10:C11: 1.397
C11-C12: 1.489
C12-C13: 1.510
C13-C14: 1.502
C11:C15: 1.392
C15:C7: 1.397
C14-C12: 1.501

angle: value (degrees)
C1-C2-O3: 122.8
C1-C2-C4: 115.9
O3-C2-C4: 121.3
C2-C4-C5: 110.2
C4-C5-O6: 119.8
C4-C5-C7: 118.6
O6-C5-C7: 121.6
C5-C7-C8: 118.5
C5-C7-C15: 121.5
C8-C7-C15: 120.0
C7-C8-C9: 119.5
C8-C9-C10: 120.1
C9-C10-C11: 121.1
C10-C11-C12: 119.6

**CC(=O)CC(=O)c1cccc(NC(C)=O)c1**

bond: length (Å)
C1-C2: 1.502
C2=O3: 1.211
C2-C4: 1.523
C4-C5: 1.525
C5=O6: 1.214
C5-C7: 1.488
C7:C8: 1.397
C8:C9: 1.384
C9:C10: 1.394
C10:C11: 1.395
C11-N12: 1.404
N12-C13: 1.371
C13-C14: 1.509
C13=O15: 1.215
C11:C16: 1.396
C16:C7: 1.391

angle: value (degrees)
C1-C2-O3: 122.8
C1-C2-C4: 116.1
O3-C2-C4: 121.1
C2-C4-C5: 110.5
C4-C5-O6: 119.9
C4-C5-C7: 118.6
O6-C5-C7: 121.5
C5-C7-C8: 118.7
C5-C7-C16: 121.3
C8-C7-C16: 119.9
C7-C8-C9: 119.2
C8-C9-C10: 121.4
C9-C10-C11: 119.2
C10-C11-N12: 123.7

**CC(=O)NCC(=O)c1cccc(C(C)C)c1**

bond: length (Å)
C1-C2: 1.508
C2=O3: 1.220
C2-N4: 1.354
N4-C5: 1.433
C5-C6: 1.513
C6=O7: 1.216
C6-C8: 1.487
C8:C9: 1.396
C9:C10: 1.388
C10:C11: 1.391
C11:C12: 1.396
C12-C13: 1.511
C13-C14: 1.527
C13-C15: 1.528
C12:C16: 1.392
C16:C8: 1.394

angle: value (degrees)
C1-C2-O3: 122.4
C1-C2-N4: 115.9
O3-C2-N4: 121.7
C2-N4-C5: 120.7
N4-C5-C6: 109.5
C5-C6-O7: 120.2
C5-C6-C8: 118.0
O7-C6-C8: 121.7
C6-C8-C9: 121.9
C6-C8-C16: 118.3
C9-C8-C16: 119.9
C8-C9-C10: 119.5
C9-C10-C11: 120.1
C10-C11-C12: 121.2